## Conformers (calculated, isolated molecules, atoms numbered as in the SMILES, hydrogens last, ±0.004 eV)

### C=CC/C(=N/CC(N)=O)OC

conformer,shape,relative energy (eV)
1,C1-C2-C3-C4 -7°; C2-C3-C4-N5 101°; C4-N5-C6-C7 178°; N5-C6-C7-N8 0°; C6-C7-N8-H19 -178°,0.000
2,C1-C2-C3-C4 -129°; C2-C3-C4-N5 -97°; C4-N5-C6-C7 -177°; N5-C6-C7-N8 0°; C6-C7-N8-H19 0°,0.013
3,C1-C2-C3-C4 -126°; C2-C3-C4-N5 3°; C4-N5-C6-C7 -178°; N5-C6-C7-N8 3°; C6-C7-N8-H19 -1°,0.019

### CC/C=C/[C@@H]1C[C@@H]1c1ccc(C)cc1

conformer,shape,relative energy (eV)
1,C1-C2-C3-C4 117°; C3-C4-C5-C6 -148°; C6-C7-C8-C9 37°,0.000
2,C1-C2-C3-C4 116°; C3-C4-C5-C6 -149°; C6-C7-C8-C9 -142°,0.000
3,C1-C2-C3-C4 116°; C3-C4-C5-C6 -150°; C6-C7-C8-C9 37°,0.001
4,C1-C2-C3-C4 118°; C3-C4-C5-C6 -148°; C6-C7-C8-C9 -143°,0.002
5,C1-C2-C3-C4 -118°; C3-C4-C5-C6 -146°; C6-C7-C8-C9 39°,0.004

### CC/C=C/[C@@H]1C[C@H]1c1ccc(C)cc1

conformer,shape,relative energy (eV)
1,C1-C2-C3-C4 -118°; C3-C4-C5-C6 -20°; C6-C7-C8-C9 -151°,0.000
2,C1-C2-C3-C4 118°; C3-C4-C5-C6 -147°; C6-C7-C8-C9 -45°,0.002
3,C1-C2-C3-C4 0°; C3-C4-C5-C6 -145°; C6-C7-C8-C9 124°,0.012
4,C1-C2-C3-C4 117°; C3-C4-C5-C6 95°; C6-C7-C8-C9 -145°,0.019
5,C1-C2-C3-C4 118°; C3-C4-C5-C6 95°; C6-C7-C8-C9 -53°,0.048